# Vibrations, computed (isolated molecules, harmonic)

## O/N=C(/COC(F)(F)F)C(F)(F)F, C4H3F6NO2

Frequencies (harmonic, cm-1): 22, 42, 44, 98, 134, 185, 212, 256, 298, 330, 370, 431, 441, 468, 517, 523, 562, 613, 626, 650, 687, 760, 793, 901, 986, 1058, 1095, 1168, 1194, 1217, 1223, 1264, 1285, 1322, 1375, 1408, 1457, 1512, 1712, 3080, 3148, 3832
Zero-point energy: 2.436 eV
Entropy at 298.15 K (vibrations below 60 cm^-1 counted as 60): 459.5 J/(mol K)
Rotational constants (GHz): 1.495, 0.438, 0.392

## N#C[C@@H]1C[C@@H](Cl)C[C@@H](N)CS1, C7H11ClN2S

Frequencies (harmonic, cm-1): 67, 93, 120, 154, 198, 220, 244, 257, 267, 322, 346, 382, 421, 458, 472, 496, 552, 699, 762, 776, 836, 853, 904, 931, 979, 997, 1035, 1048, 1084, 1103, 1139, 1168, 1210, 1240, 1254, 1269, 1283, 1293, 1307, 1339, 1379, 1394, 1404, 1433, 1464, 1488, 1496, 1659, 2292, 2973, 3042, 3044, 3055, 3065, 3093, 3099, 3104, 3119, 3501, 3588
Zero-point energy: 4.852 eV
Entropy at 298.15 K (vibrations below 60 cm^-1 counted as 60): 440.8 J/(mol K)
Rotational constants (GHz): 0.891, 0.686, 0.421

## CC(C)(C)Nc1n[nH]c([Si](C)(C)C)n1, C9H20N4Si

Frequencies (harmonic, cm-1): 21, 33, 66, 83, 93, 141, 149, 166, 167, 175, 185, 198, 217, 245, 255, 264, 282, 308, 334, 347, 375, 406, 427, 466, 505, 514, 567, 642, 681, 691, 706, 717, 766, 768, 783, 791, 822, 868, 869, 873, 935, 948, 967, 970, 1033, 1054, 1061, 1064, 1170, 1216, 1254, 1271, 1279, 1290, 1290, 1297, 1340, 1396, 1398, 1404, 1426, 1456, 1461, 1462, 1467, 1472, 1479, 1480, 1488, 1494, 1498, 1507, 1514, 1529, 1563, 1590, 3025, 3029, 3031, 3031, 3033, 3041, 3104, 3107, 3108, 3109, 3114, 3115, 3116, 3122, 3123, 3126, 3129, 3147, 3599, 3678
Zero-point energy: 7.897 eV
Entropy at 298.15 K (vibrations below 60 cm^-1 counted as 60): 562.9 J/(mol K)
Rotational constants (GHz): 1.491, 0.262, 0.254

## C#C[C@@H]1N[C@@H]1NC(C)=O, C6H8N2O

Frequencies (harmonic, cm-1): 13, 37, 71, 144, 172, 221, 335, 394, 425, 467, 542, 603, 607, 636, 670, 679, 808, 852, 934, 958, 992, 1033, 1053, 1062, 1148, 1187, 1220, 1254, 1292, 1395, 1406, 1437, 1480, 1497, 1552, 1753, 2183, 3059, 3140, 3157, 3170, 3199, 3465, 3540, 3646
Zero-point energy: 3.651 eV
Entropy at 298.15 K (vibrations below 60 cm^-1 counted as 60): 407.0 J/(mol K)
Rotational constants (GHz): 2.551, 1.130, 0.934

## C#C[C@@H]1N[C@H]1NC(C)=O, C6H8N2O

Frequencies (harmonic, cm-1): 54, 57, 103, 140, 165, 222, 315, 396, 447, 482, 516, 544, 598, 639, 667, 677, 816, 854, 902, 965, 1032, 1060, 1064, 1099, 1133, 1195, 1254, 1288, 1338, 1360, 1411, 1442, 1484, 1490, 1492, 1771, 2180, 3051, 3126, 3138, 3176, 3179, 3461, 3507, 3627
Zero-point energy: 3.652 eV
Entropy at 298.15 K (vibrations below 60 cm^-1 counted as 60): 404.7 J/(mol K)
Rotational constants (GHz): 5.362, 0.759, 0.709

## CSC/C=C\COP(=O)(O)O, C5H11O4PS

Frequencies (harmonic, cm-1): 42, 49, 81, 86, 109, 158, 171, 193, 216, 224, 274, 320, 371, 395, 439, 456, 485, 506, 653, 702, 715, 736, 787, 821, 878, 919, 948, 973, 990, 1000, 1001, 1030, 1040, 1054, 1142, 1178, 1188, 1266, 1291, 1316, 1334, 1365, 1422, 1442, 1477, 1496, 1499, 1506, 1720, 3044, 3047, 3065, 3092, 3140, 3143, 3151, 3156, 3169, 3401, 3866
Zero-point energy: 4.633 eV
Entropy at 298.15 K (vibrations below 60 cm^-1 counted as 60): 479.5 J/(mol K)
Rotational constants (GHz): 1.142, 0.727, 0.520